Reaction energies, calculated (isolated molecules, 298.15 K, from a machine-learned potential, ±4 kJ/mol):

reaction: reaction enthalpy (kJ/mol)
- NC(=O)Cc1cccc(F)c1 + O (water) ⇌ N (ammonia) + O=C(O)Cc1cccc(F)c1: 9
- NC(=O)Cc1cccc(F)c1 + C (methane) ⇌ CCc1cccc(F)c1 + NC=O (formamide): 35
- NC(=O)Cc1cccc(F)c1 + ClCl (chlorine) ⇌ NC(=O)Cc1cccc(F)c1Cl + Cl (hydrogen chloride): -113
- NC(=O)Cc1cccc(F)c1 + ClCl (chlorine) ⇌ NC(=O)C(Cl)c1cccc(F)c1 + Cl (hydrogen chloride): -111
- NC(=O)Cc1cccc(F)c1 + C (methane) ⇌ CC(N)=O (acetamide) + Cc1cccc(F)c1: 11
- NC(=O)Cc1cccc(F)c1 + O[N+](=O)[O-] (nitric acid) ⇌ NC(=O)Cc1cc(F)ccc1[N+](=O)[O-] + O (water): -121
- NC(=O)Cc1cccc(F)c1 + O[N+](=O)[O-] (nitric acid) ⇌ NC(=O)Cc1cccc(F)c1[N+](=O)[O-] + O (water): -102
- NC(=O)Cc1cccc(F)c1 + ClCl (chlorine) ⇌ NC(=O)Cc1ccc(Cl)c(F)c1 + Cl (hydrogen chloride): -107
- NC(=O)c1cccc(CC(F)(F)F)c1 + O (water) ⇌ N (ammonia) + O=C(O)c1cccc(CC(F)(F)F)c1: 1
- NC(=O)c1cccc(CC(F)(F)F)c1 + O[N+](=O)[O-] (nitric acid) ⇌ NC(=O)c1cc(CC(F)(F)F)cc([N+](=O)[O-])c1 + O (water): -122
- NC(=O)c1cccc(CC(F)(F)F)c1 + O[N+](=O)[O-] (nitric acid) ⇌ NC(=O)c1cccc(CC(F)(F)F)c1[N+](=O)[O-] + O (water): -94
- NC(=O)c1cccc(CC(F)(F)F)c1 + ClCl (chlorine) ⇌ NC(=O)c1cccc(C(Cl)C(F)(F)F)c1 + Cl (hydrogen chloride): -99
- NC(=O)c1cccc(CC(F)(F)F)c1 + C (methane) ⇌ CC(F)(F)F + Cc1cccc(C(N)=O)c1: 3
- NC(=O)c1cccc(CC(F)(F)F)c1 + ClCl (chlorine) ⇌ NC(=O)c1cc(Cl)cc(CC(F)(F)F)c1 + Cl (hydrogen chloride): -119
- NC(=O)c1cccc(CC(F)(F)F)c1 + C (methane) ⇌ CCc1cccc(C(N)=O)c1 + FC(F)F (fluoroform): 38
- NC(=O)c1cccc(CC(F)(F)F)c1 + ClCl (chlorine) ⇌ NC(=O)c1cccc(CC(F)(F)F)c1Cl + Cl (hydrogen chloride): -106
- NC(=O)c1cccc(COC(F)(F)F)c1 + ClCl (chlorine) ⇌ NC(=O)c1cccc(C(Cl)OC(F)(F)F)c1 + Cl (hydrogen chloride): -115
- NC(=O)c1cccc(COC(F)(F)F)c1 + O[N+](=O)[O-] (nitric acid) ⇌ NC(=O)c1cc(COC(F)(F)F)cc([N+](=O)[O-])c1 + O (water): -120
- NC(=O)c1cccc(COC(F)(F)F)c1 + ClCl (chlorine) ⇌ NC(=O)c1cccc(COC(F)(F)F)c1Cl + Cl (hydrogen chloride): -110
- NC(=O)c1cccc(COC(F)(F)F)c1 + C (methane) ⇌ COC(F)(F)F + Cc1cccc(C(N)=O)c1: 13
- NC(=O)c1cccc(COC(F)(F)F)c1 + C (methane) ⇌ Cc1cccc(COC(F)(F)F)c1 + NC=O (formamide): 33
- NC(=O)c1cccc(COC(F)(F)F)c1 + ClCl (chlorine) ⇌ NC(=O)c1ccc(Cl)c(COC(F)(F)F)c1 + Cl (hydrogen chloride): -123
- NC(=O)c1cccc(COC(F)(F)F)c1 + O[N+](=O)[O-] (nitric acid) ⇌ NC(=O)c1ccc([N+](=O)[O-])c(COC(F)(F)F)c1 + O (water): -114
- NC(=O)c1cccc(COC(F)(F)F)c1 + O (water) ⇌ N (ammonia) + O=C(O)c1cccc(COC(F)(F)F)c1: 1
- NCCc1cccc(-c2ccc(F)cc2)c1 + ClCl (chlorine) ⇌ NCCc1ccc(Cl)c(-c2ccc(F)cc2)c1 + Cl (hydrogen chloride): -116
- NCCc1cccc(-c2ccc(F)cc2)c1 + C (methane) ⇌ CCN (ethylamine) + Cc1cccc(-c2ccc(F)cc2)c1: 15
- NCCc1cccc(-c2ccc(F)cc2)c1 + C (methane) ⇌ CCc1cccc(-c2ccc(F)cc2)c1 + CN (methylamine): 23
- NCCc1cccc(-c2ccc(F)cc2)c1 + ClCl (chlorine) ⇌ NCC(Cl)c1cccc(-c2ccc(F)cc2)c1 + Cl (hydrogen chloride): -127
- NCCc1cccc(-c2ccc(F)cc2)c1 + O[N+](=O)[O-] (nitric acid) ⇌ NCCc1cccc(-c2ccc(F)cc2)c1[N+](=O)[O-] + O (water): -108
- NCCc1cccc(-c2ccc(F)cc2)c1 + O[N+](=O)[O-] (nitric acid) ⇌ NCCc1ccc([N+](=O)[O-])c(-c2ccc(F)cc2)c1 + O (water): -111
- NCCc1cccc(-c2ccc(F)cc2)c1 + ClCl (chlorine) ⇌ NCCc1cccc(-c2ccc(F)cc2)c1Cl + Cl (hydrogen chloride): -116
- NCCc1cccc(-c2ccc(F)cc2)c1 + ClCl (chlorine) ⇌ NC(Cl)Cc1cccc(-c2ccc(F)cc2)c1 + Cl (hydrogen chloride): -153